## Proton affinities of C1CC2NCSCC2N1 (computed, isolated molecules, 298.15 K, ±0.02 eV)

ion formed,atom,proton affinity (eV)
C1CC2[NH2+]CSCC2N1,N,9.901
C1CC2NCSCC2[NH2+]1,N,9.781
C1CC2NC[SH+]CC2N1,S,9.285